Bond lengths and angles (computed, isolated molecules, atoms numbered as in the SMILES, hydrogens last)

COc1n[nH]c(N(CNC[Si](C)(C)C)C(=O)c2nnno2)n1

{"bond": "C1-O2", "length_angstrom": 1.427}
{"bond": "O2-C3", "length_angstrom": 1.327}
{"bond": "C3:N4", "length_angstrom": 1.319}
{"bond": "N4:N5", "length_angstrom": 1.366}
{"bond": "N5:C6", "length_angstrom": 1.337}
{"bond": "C6-N7", "length_angstrom": 1.394}
{"bond": "N7-C8", "length_angstrom": 1.473}
{"bond": "C8-N9", "length_angstrom": 1.447}
{"bond": "N9-C10", "length_angstrom": 1.467}
{"bond": "C10-Si11", "length_angstrom": 1.887}
{"bond": "Si11-C12", "length_angstrom": 1.870}
{"bond": "Si11-C13", "length_angstrom": 1.865}
{"bond": "Si11-C14", "length_angstrom": 1.863}
{"bond": "N7-C15", "length_angstrom": 1.359}
{"bond": "C15=O16", "length_angstrom": 1.217}
{"bond": "C15-C17", "length_angstrom": 1.500}
{"bond": "C17:N18", "length_angstrom": 1.296}
{"bond": "N18:N19", "length_angstrom": 1.381}
{"bond": "N19:N20", "length_angstrom": 1.247}
{"bond": "N20:O21", "length_angstrom": 1.422}
{"bond": "C6:N22", "length_angstrom": 1.319}
{"bond": "N22:C3", "length_angstrom": 1.358}
{"bond": "O21:C17", "length_angstrom": 1.319}

{"angle": "C1-O2-C3", "value_degrees": 114.4}
{"angle": "O2-C3-N4", "value_degrees": 124.3}
{"angle": "O2-C3-N22", "value_degrees": 119.5}
{"angle": "N4-C3-N22", "value_degrees": 116.2}
{"angle": "C3-N4-N5", "value_degrees": 101.4}
{"angle": "N4-N5-C6", "value_degrees": 109.5}
{"angle": "N5-C6-N7", "value_degrees": 125.2}
{"angle": "N5-C6-N22", "value_degrees": 111.3}
{"angle": "N7-C6-N22", "value_degrees": 123.5}
{"angle": "C6-N7-C8", "value_degrees": 118.1}
{"angle": "C6-N7-C15", "value_degrees": 120.0}
{"angle": "C8-N7-C15", "value_degrees": 121.2}
{"angle": "N7-C8-N9", "value_degrees": 109.1}
{"angle": "C8-N9-C10", "value_degrees": 112.6}

COc1n[nH]c(NC(=O)[C@H]2CCCO2)n1

{"bond": "C1-O2", "length_angstrom": 1.426}
{"bond": "O2-C3", "length_angstrom": 1.330}
{"bond": "C3:N4", "length_angstrom": 1.319}
{"bond": "N4:N5", "length_angstrom": 1.369}
{"bond": "N5:C6", "length_angstrom": 1.334}
{"bond": "C6-N7", "length_angstrom": 1.379}
{"bond": "N7-C8", "length_angstrom": 1.357}
{"bond": "C8=O9", "length_angstrom": 1.220}
{"bond": "C8-C10", "length_angstrom": 1.524}
{"bond": "C10-C11", "length_angstrom": 1.526}
{"bond": "C11-C12", "length_angstrom": 1.526}
{"bond": "C12-C13", "length_angstrom": 1.519}
{"bond": "C13-O14", "length_angstrom": 1.439}
{"bond": "C6:N15", "length_angstrom": 1.317}
{"bond": "N15:C3", "length_angstrom": 1.359}
{"bond": "O14-C10", "length_angstrom": 1.424}

{"angle": "C1-O2-C3", "value_degrees": 114.3}
{"angle": "O2-C3-N4", "value_degrees": 124.0}
{"angle": "O2-C3-N15", "value_degrees": 119.5}
{"angle": "N4-C3-N15", "value_degrees": 116.5}
{"angle": "C3-N4-N5", "value_degrees": 101.2}
{"angle": "N4-N5-C6", "value_degrees": 109.3}
{"angle": "N5-C6-N7", "value_degrees": 124.4}
{"angle": "N5-C6-N15", "value_degrees": 111.8}
{"angle": "N7-C6-N15", "value_degrees": 123.8}
{"angle": "C6-N7-C8", "value_degrees": 124.3}
{"angle": "N7-C8-O9", "value_degrees": 123.7}
{"angle": "N7-C8-C10", "value_degrees": 114.5}
{"angle": "O9-C8-C10", "value_degrees": 121.7}
{"angle": "C8-C10-C11", "value_degrees": 111.1}

COc1n[nH]c(OC)c1OC

{"bond": "C1-O2", "length_angstrom": 1.425}
{"bond": "O2-C3", "length_angstrom": 1.343}
{"bond": "C3:N4", "length_angstrom": 1.318}
{"bond": "N4:N5", "length_angstrom": 1.364}
{"bond": "N5:C6", "length_angstrom": 1.348}
{"bond": "C6-O7", "length_angstrom": 1.340}
{"bond": "O7-C8", "length_angstrom": 1.427}
{"bond": "C6:C9", "length_angstrom": 1.381}
{"bond": "C9-O10", "length_angstrom": 1.364}
{"bond": "O10-C11", "length_angstrom": 1.425}
{"bond": "C9:C3", "length_angstrom": 1.418}

{"angle": "C1-O2-C3", "value_degrees": 114.3}
{"angle": "O2-C3-N4", "value_degrees": 123.7}
{"angle": "O2-C3-C9", "value_degrees": 123.3}
{"angle": "N4-C3-C9", "value_degrees": 113.0}
{"angle": "C3-N4-N5", "value_degrees": 103.6}
{"angle": "N4-N5-C6", "value_degrees": 112.9}
{"angle": "N5-C6-O7", "value_degrees": 118.4}
{"angle": "N5-C6-C9", "value_degrees": 106.9}
{"angle": "O7-C6-C9", "value_degrees": 134.7}
{"angle": "C6-O7-C8", "value_degrees": 114.9}
{"angle": "C6-C9-O10", "value_degrees": 128.3}
{"angle": "C6-C9-C3", "value_degrees": 103.6}
{"angle": "O10-C9-C3", "value_degrees": 128.0}
{"angle": "C9-O10-C11", "value_degrees": 112.7}

COc1n[nH]cc1C#N

{"bond": "C1-O2", "length_angstrom": 1.428}
{"bond": "O2-C3", "length_angstrom": 1.330}
{"bond": "C3:N4", "length_angstrom": 1.320}
{"bond": "N4:N5", "length_angstrom": 1.357}
{"bond": "N5:C6", "length_angstrom": 1.340}
{"bond": "C6:C7", "length_angstrom": 1.381}
{"bond": "C7-C8", "length_angstrom": 1.416}
{"bond": "C8#N9", "length_angstrom": 1.158}
{"bond": "C7:C3", "length_angstrom": 1.420}

{"angle": "C1-O2-C3", "value_degrees": 114.9}
{"angle": "O2-C3-N4", "value_degrees": 124.0}
{"angle": "O2-C3-C7", "value_degrees": 123.9}
{"angle": "N4-C3-C7", "value_degrees": 112.1}
{"angle": "C3-N4-N5", "value_degrees": 103.9}
{"angle": "N4-N5-C6", "value_degrees": 113.5}
{"angle": "N5-C6-C7", "value_degrees": 106.4}
{"angle": "C6-C7-C8", "value_degrees": 127.8}
{"angle": "C6-C7-C3", "value_degrees": 104.1}
{"angle": "C8-C7-C3", "value_degrees": 128.1}
{"angle": "C7-C8-N9", "value_degrees": 179.7}